Isomers, calculated (isolated molecules, 298.15 K):

C10H13N7O2S (±0.9 kcal/mol)

| isomer | ΔH relative to the lowest isomer listed (kcal/mol) |
| --- | --- |
| C[C@@H](COc1conn1)N1c2nn[nH]c2[C@H]2NCS[C@H]21 | 33.8 |
| CC(C)c1cc(S(N)(=O)=O)ccc1/N=N/c1nnn[nH]1 | 0.0 |

C11H16O (±0.2 kcal/mol)

| isomer | ΔH relative to the lowest isomer listed (kcal/mol) |
| --- | --- |
| C#CC[C@@H]1CCC=C[C@@H]1CCO | 1.5 |
| C#CC[C@@H]1CCC=C[C@H]1CCO | 0.0 |

C4H9O3P (±0.4 kcal/mol)

| isomer | ΔH relative to the lowest isomer listed (kcal/mol) |
| --- | --- |
| COC(=O)C[P@@H]CO | 70.3 |
| CP(C)COC(=O)O | 50.9 |
| C=CCCP(=O)(O)O | 0.0 |

C10H12N2 (±0.5 kcal/mol)

| isomer | ΔH relative to the lowest isomer listed (kcal/mol) |
| --- | --- |
| C=C(C)/C=N/Cc1ccncc1 | 20.8 |
| CCCNc1cccc(C#N)c1 | 0.6 |
| N#CCCc1cccc(CN)c1 | 0.1 |
| N#C[C@@H](CN)Cc1ccccc1 | 0.1 |
| CC(C)(C)c1ccnc(C#N)c1 | 0.0 |

C10H12O2 (±0.2 kcal/mol)

| isomer | ΔH relative to the lowest isomer listed (kcal/mol) |
| --- | --- |
| C=C(C)COC(=O)/C=C\C#CC | 2.1 |
| C=C(C)COC(=O)/C=C/C#CC | 0.0 |

C19H27NOS (±0.3 kcal/mol)

| isomer | ΔH relative to the lowest isomer listed (kcal/mol) |
| --- | --- |
| Nc1ccccc1CC(=O)[C@@H]1CCCC[C@H]2CCSC[C@@H]2C1 | 4.0 |
| Nc1ccccc1CC(=O)[C@@H]1CCCC[C@@H]2CCSC[C@@H]2C1 | 1.5 |
| Nc1ccccc1CC(=O)[C@@H]1CCCC[C@H]2CCSC[C@H]2C1 | 0.3 |
| Nc1ccccc1CC(=O)[C@@H]1CCCC[C@@H]2CCSC[C@H]2C1 | 0.0 |

C17H23N3O2 (±0.3 kcal/mol)

| isomer | ΔH relative to the lowest isomer listed (kcal/mol) |
| --- | --- |
| O=C(O[C@@H]1CCCc2cncnc21)N1CCC[C@H]2CCC[C@@H]21 | 3.2 |
| O=C(O[C@@H]1CCCc2cncnc21)N1CCC[C@@H]2CCC[C@H]21 | 3.1 |
| O=C(O[C@@H]1CCCc2cncnc21)N1CCC[C@H]2CCC[C@H]21 | 0.4 |
| O=C(O[C@@H]1CCCc2cncnc21)N1CCC[C@@H]2CCC[C@@H]21 | 0.0 |

C14H10N4OS (±0.9 kcal/mol)

| isomer | ΔH relative to the lowest isomer listed (kcal/mol) |
| --- | --- |
| CC(=O)c1csc(/N=N/c2cncc3ccccc23)n1 | 4.3 |
| NC(=O)c1nnnc2c(Sc3ccccc3)cccc12 | 0.0 |